# Conformers (computed, isolated molecules, atoms numbered as in the SMILES, hydrogens last, ±0.4 kJ/mol)

## C#CC[C@H](Br)CCC#N

conformer: shape, ΔE (kJ/mol)
- 1: C2-C3-C4-Br5 -175°; C3-C4-C6-C7 -176°; C4-C6-C7-C8 59°, 0.0
- 2: C2-C3-C4-Br5 69°; C3-C4-C6-C7 -173°; C4-C6-C7-C8 60°, 2.0
- 3: C2-C3-C4-Br5 179°; C3-C4-C6-C7 54°; C4-C6-C7-C8 176°, 4.0
- 4: C2-C3-C4-Br5 72°; C3-C4-C6-C7 -55°; C4-C6-C7-C8 -54°, 4.2
- 5: C2-C3-C4-Br5 -63°; C3-C4-C6-C7 -175°; C4-C6-C7-C8 60°, 5.1

## C#CC[C@H](Br)CCC(F)(F)F

- 1: C2-C3-C4-Br5 -173°; C3-C4-C6-C7 -174°; C4-C6-C7-C8 179°; C6-C7-C8-F9 -59°, 0.0
- 2: C2-C3-C4-Br5 180°; C3-C4-C6-C7 55°; C4-C6-C7-C8 177°; C6-C7-C8-F9 -60°, 1.4
- 3: C2-C3-C4-Br5 68°; C3-C4-C6-C7 -174°; C4-C6-C7-C8 176°; C6-C7-C8-F9 179°, 3.7
- 4: C2-C3-C4-Br5 67°; C3-C4-C6-C7 -177°; C4-C6-C7-C8 69°; C6-C7-C8-F9 173°, 4.8
- 5: C2-C3-C4-Br5 71°; C3-C4-C6-C7 -55°; C4-C6-C7-C8 -64°; C6-C7-C8-F9 69°, 5.6

## C#CC[C@H](Br)CCC=O

- 1: C2-C3-C4-Br5 -175°; C3-C4-C6-C7 -179°; C4-C6-C7-C8 67°; C6-C7-C8-O9 2°, 0.0
- 2: C2-C3-C4-Br5 -172°; C3-C4-C6-C7 -174°; C4-C6-C7-C8 180°; C6-C7-C8-O9 2°, 1.5
- 3: C2-C3-C4-Br5 -65°; C3-C4-C6-C7 -176°; C4-C6-C7-C8 175°; C6-C7-C8-O9 1°, 5.4
- 4: C2-C3-C4-Br5 72°; C3-C4-C6-C7 -53°; C4-C6-C7-C8 -63°; C6-C7-C8-O9 0°, 5.6
- 5: C2-C3-C4-Br5 -161°; C3-C4-C6-C7 -60°; C4-C6-C7-C8 -63°; C6-C7-C8-O9 -8°, 7.6

## C#CC[C@H](Br)CCCC#N

- 1: C2-C3-C4-Br5 -173°; C3-C4-C6-C7 -174°; C4-C6-C7-C8 180°; C6-C7-C8-C9 -61°, 0.0
- 2: C2-C3-C4-Br5 179°; C3-C4-C6-C7 53°; C4-C6-C7-C8 176°; C6-C7-C8-C9 60°, 1.2
- 3: C2-C3-C4-Br5 -172°; C3-C4-C6-C7 -175°; C4-C6-C7-C8 177°; C6-C7-C8-C9 62°, 1.4
- 4: C2-C3-C4-Br5 -173°; C3-C4-C6-C7 -172°; C4-C6-C7-C8 -180°; C6-C7-C8-C9 -178°, 2.5
- 5: C2-C3-C4-Br5 -173°; C3-C4-C6-C7 179°; C4-C6-C7-C8 56°; C6-C7-C8-C9 173°, 3.4